Distorted molecules: calculated positions (bohr) and forces (hartree/bohr, ±0.00018); atoms in the order of the SMILES, hydrogens last

# CC(=O)CCC(=O)C[C@H](N)O

Energy above the relaxed shape: 0.1608 hartree

Positions:
C1 0.948 2.123 -6.084
C2 0.993 1.872 -3.288
O3 2.550 0.364 -2.354
C4 -0.828 3.076 -1.647
C5 -0.799 2.629 0.783
C6 -1.790 -0.289 1.299
O7 -2.701 -1.253 -0.547
C8 -1.682 -1.594 3.642
C9 0.589 -3.343 3.579
N10 2.776 -2.246 3.155
O11 -0.273 -5.579 2.055
H12 0.719 3.905 -6.672
H13 -1.146 1.090 -6.733
H14 2.298 1.079 -7.096
H15 -2.686 3.088 -2.542
H16 -0.228 5.162 -1.826
H17 -1.890 3.734 2.199
H18 1.049 2.535 2.072
H19 -3.455 -2.271 4.487
H20 -1.090 -0.078 5.262
H21 0.479 -4.238 5.672
H22 4.344 -3.863 3.103
H23 3.079 -1.684 1.402
H24 -0.990 -4.576 0.805

Forces:
C1 -0.0882 -0.0738 0.0091
C2 0.0544 -0.0742 0.0029
O3 -0.0169 0.0251 -0.0098
C4 -0.0048 0.1173 -0.1549
C5 0.0205 -0.1025 0.2532
C6 -0.0149 0.0720 -0.0486
O7 -0.0087 -0.0226 -0.0194
C8 0.0291 0.0573 0.0965
C9 -0.1076 -0.1055 0.0926
N10 0.1447 -0.0428 -0.0093
O11 0.0351 0.0199 0.0301
H12 -0.0044 0.0699 -0.0247
H13 0.0562 0.0281 0.0192
H14 0.0230 -0.0097 -0.0036
H15 -0.0009 -0.0044 0.0019
H16 -0.0098 -0.0178 -0.0059
H17 -0.0054 0.0017 -0.0222
H18 -0.0224 0.0071 -0.0438
H19 0.0077 -0.0119 -0.0193
H20 -0.0106 -0.0288 -0.0372
H21 0.0134 0.0187 -0.0455
H22 -0.0568 0.0576 0.0131
H23 -0.0086 0.0199 -0.0286
H24 -0.0239 -0.0006 -0.0456

Bond to hydrogen, length, relaxed length, force on H away from its neighbour:
C1–H12 1.890 2.058 0.0741
C1–H13 2.423 2.062 -0.0657
C1–H14 1.984 2.052 0.0226
C4–H15 2.062 2.060 0.0000
C4–H16 2.178 2.068 -0.0193
C5–H17 2.102 2.066 -0.0113
C5–H18 2.255 2.065 -0.0437
C8–H19 2.077 2.057 -0.0105
C8–H20 2.296 2.056 -0.0480
C9–H21 2.279 2.057 -0.0498
N10–H22 2.253 1.910 -0.0812
N10–H23 1.866 1.920 0.0315
O11–H24 1.756 1.823 0.0419

# C#C/C=C\C(=O)CC(F)(F)F

Energy above the relaxed shape: 0.0459 hartree

Positions:
C1 -0.938 -4.524 3.127
C2 -2.258 -2.529 2.575
C3 -3.751 -0.523 1.843
C4 -3.191 1.539 0.345
C5 -0.726 2.072 -0.969
O6 -0.653 3.855 -2.277
C7 1.525 0.222 -0.883
C8 3.828 1.224 -2.184
F9 3.267 1.286 -4.761
F10 4.657 3.261 -1.469
F11 5.626 -0.700 -1.999
H12 0.038 -6.057 3.679
H13 -5.455 -0.498 2.642
H14 -4.560 2.993 0.053
H15 2.081 0.060 1.104
H16 0.921 -1.657 -1.547

Forces:
C1 -0.1002 0.1510 -0.0434
C2 0.0924 -0.1287 0.0290
C3 0.0495 0.0484 -0.0452
C4 0.0235 -0.0371 0.0195
C5 -0.0112 -0.0615 0.0230
O6 0.0063 0.0645 -0.0384
C7 -0.0171 0.0087 0.0322
C8 -0.0431 -0.1197 -0.0720
F9 0.0142 0.0086 0.0219
F10 0.0372 0.0740 0.0266
F11 -0.0062 0.0276 0.0025
H12 0.0282 -0.0430 0.0154
H13 -0.0717 -0.0003 0.0298
H14 -0.0075 0.0044 -0.0011
H15 -0.0031 -0.0069 -0.0002
H16 0.0088 0.0100 0.0002

Bond to hydrogen, length, relaxed length, force on H away from its neighbour:
C1–H12 1.899 2.009 0.0537
C3–H13 1.882 2.046 0.0776
C4–H14 2.018 2.045 0.0084
C7–H15 2.070 2.059 -0.0005
C7–H16 2.082 2.059 -0.0116

# C=C[C@H](N/C=C/c1ccc(OC)cc1)C(N)=O

Energy above the relaxed shape: 0.2604 hartree

Positions:
C1 4.319 -2.849 -5.914
C2 4.828 -3.592 -3.738
C3 2.894 -5.174 -2.016
N4 2.434 -3.880 0.245
C5 1.190 -1.848 0.547
C6 -0.443 -1.431 2.573
C7 -1.632 1.068 2.825
C8 -0.706 3.321 1.298
C9 -2.060 5.815 1.448
C10 -4.296 5.703 2.951
O11 -5.852 8.078 3.594
C12 -5.003 10.098 2.312
C13 -5.083 3.550 4.254
C14 -4.017 1.282 4.286
C15 3.418 -7.773 -1.973
N16 4.438 -9.069 -4.030
O17 3.026 -9.193 0.126
H18 2.630 -2.860 -7.188
H19 5.769 -1.570 -7.025
H20 6.757 -3.483 -2.925
H21 1.054 -4.811 -3.377
H22 2.030 -5.564 1.380
H23 1.118 -0.581 -1.004
H24 -0.565 -2.530 3.792
H25 0.784 3.209 0.288
H26 -1.410 7.399 0.579
H27 -5.184 9.921 0.450
H28 -6.125 11.717 2.869
H29 -3.022 10.740 2.795
H30 -6.570 3.620 5.769
H31 -4.579 -0.269 5.090
H32 5.012 -8.321 -5.403
H33 4.972 -10.758 -3.700

Forces:
C1 0.0016 0.0889 -0.1571
C2 0.0208 -0.0734 0.1243
C3 -0.0335 0.1193 -0.1155
N4 0.0573 -0.1705 0.0435
C5 -0.0927 0.0649 0.0430
C6 0.0506 0.2041 -0.2269
C7 -0.0141 0.0379 -0.0320
C8 -0.1567 0.0106 0.1164
C9 -0.0289 -0.1159 0.0469
C10 -0.0024 0.0570 0.0053
O11 0.0285 -0.0962 0.0060
C12 0.0336 0.0611 0.0603
C13 -0.0556 0.0330 0.0477
C14 0.1282 0.0534 -0.0989
C15 0.0176 -0.1560 0.0833
N16 -0.0848 0.0021 0.1486
O17 0.0121 0.0775 -0.0919
H18 0.0059 -0.0114 0.0290
H19 -0.0210 -0.0311 0.0260
H20 -0.0158 0.0068 -0.0041
H21 0.0318 -0.0217 0.0266
H22 0.0071 0.0494 -0.0010
H23 0.0063 0.0135 -0.0111
H24 -0.0232 -0.1836 0.2012
H25 0.1051 -0.0091 -0.0663
H26 0.0168 0.0403 -0.0243
H27 -0.0033 -0.0093 -0.0832
H28 -0.0076 0.0023 0.0026
H29 -0.0132 -0.0132 -0.0045
H30 0.0041 0.0170 -0.0266
H31 -0.0389 -0.0788 0.0530
H32 0.0539 0.0806 -0.1340
H33 0.0106 -0.0496 0.0137

Bond to hydrogen, length, relaxed length, force on H away from its neighbour:
C1–H18 2.116 2.047 -0.0221
C1–H19 2.230 2.042 -0.0444
C2–H20 2.096 2.047 -0.0158
C3–H21 2.317 2.081 -0.0443
N4–H22 2.071 1.911 -0.0421
C5–H23 2.004 2.049 0.0169
C6–H24 1.646 2.050 0.2733
C8–H25 1.804 2.043 0.1245
C9–H26 1.920 2.038 0.0499
C12–H27 1.879 2.062 0.0836
C12–H28 2.047 2.049 0.0067
C12–H29 2.138 2.063 -0.0172
C13–H30 2.124 2.043 -0.0213
C14–H31 1.835 2.045 0.1017
N16–H32 1.666 1.893 0.1652
N16–H33 1.802 1.894 0.0521